Computed bond dissociation enthalpy by substituent (isolated molecules, 298.15 K, machine-learned potential, ±0.5 kcal/mol):

substituent,molecule,product,bond dissociation enthalpy (kcal/mol)
carboxy,Nc1ccc(CCC(=O)O)cc1,Nc1ccc(C[CH]C(=O)O)cc1 + [H],93.9
hydroxy,Nc1ccc(CCO)cc1,Nc1ccc(C[CH]O)cc1 + [H],95.2
methylsulfinyl,CS(=O)CCc1ccc(N)cc1,CS(=O)[CH]Cc1ccc(N)cc1 + [H],97.9
oxiranyl,Nc1ccc(CCC2CO2)cc1,Nc1ccc(C[CH]C2CO2)cc1 + [H],98.5
acetoxy,CC(=O)OCCc1ccc(N)cc1,CC(=O)O[CH]Cc1ccc(N)cc1 + [H],98.6
aminomethyl,NCCCc1ccc(N)cc1,NC[CH]Cc1ccc(N)cc1 + [H],99.4
H,CCc1ccc(N)cc1,[CH2]Cc1ccc(N)cc1 + [H],101.6

substituent,molecule,product,bond dissociation enthalpy (kcal/mol)
4-nitrophenyl,CC(c1ccccc1)c1ccc([N+](=O)[O-])cc1,C[CH]c1ccc([N+](=O)[O-])cc1 + [c]1ccccc1,88.2
dimethylamino,CC(c1ccccc1)N(C)C,C[CH]N(C)C + [c]1ccccc1,94.8
methoxycarbonyl,COC(=O)C(C)c1ccccc1,C[CH]C(=O)OC + [c]1ccccc1,94.9
amino,CC(N)c1ccccc1,C[CH]N + [c]1ccccc1,95.6
chloromethyl,CC(CCl)c1ccccc1,C[CH]CCl + [c]1ccccc1,99.8
acetoxy,CC(=O)OC(C)c1ccccc1,C[CH]OC(C)=O + [c]1ccccc1,101.0
carboxymethyl,CC(CC(=O)O)c1ccccc1,C[CH]CC(=O)O + [c]1ccccc1,101.0
2-hydroxyethyl,CC(CCO)c1ccccc1,C[CH]CCO + [c]1ccccc1,101.5
propargyl,C#CCC(C)c1ccccc1,C#CC[CH]C + [c]1ccccc1,101.9
cyanomethyl,CC(CC#N)c1ccccc1,C[CH]CC#N + [c]1ccccc1,102.2
benzyl,CC(Cc1ccccc1)c1ccccc1,C[CH]Cc1ccccc1 + [c]1ccccc1,102.2
aminomethyl,CC(CN)c1ccccc1,C[CH]CN + [c]1ccccc1,102.2

substituent,molecule,product,bond dissociation enthalpy (kcal/mol)
isopropenyl,C=C(C)CCOC(C)=O,C=C(C)[CH]COC(C)=O + [H],88.5
4-methoxyphenyl,COc1ccc(CCOC(C)=O)cc1,COc1ccc([CH]COC(C)=O)cc1 + [H],89.3
hydroxy,CC(=O)OCCO,CC(=O)OC[CH]O + [H],91.3
methoxycarbonyl,COC(=O)CCOC(C)=O,COC(=O)[CH]COC(C)=O + [H],96.0
cyclopropyl,CC(=O)OCCC1CC1,CC(=O)OC[CH]C1CC1 + [H],97.0
acetoxy,CC(=O)OCCOC(C)=O,CC(=O)O[CH]COC(C)=O + [H],99.4
chloromethyl,CC(=O)OCCCCl,CC(=O)OC[CH]CCl + [H],99.7
ethyl,CCCCOC(C)=O,CC[CH]COC(C)=O + [H],100.2
aminomethyl,CC(=O)OCCCN,CC(=O)OC[CH]CN + [H],100.4
2-oxopropyl,CC(=O)CCCOC(C)=O,CC(=O)C[CH]COC(C)=O + [H],100.6
difluoromethyl,CC(=O)OCCC(F)F,CC(=O)OC[CH]C(F)F + [H],102.1
trifluoromethyl,CC(=O)OCCC(F)(F)F,CC(=O)OC[CH]C(F)(F)F + [H],103.2